Isomers, computed (isolated molecules, 298.15 K)

**C4H6FNOS (±0.008 eV)**

isomer: relative enthalpy (eV)
C[S@](=O)C[C@H](F)C#N: 0.000
C[S@](=O)C[C@@H](F)C#N: 0.008

**C9H11ClOS2 (±0.02 eV)**

OCCSSCc1ccc(Cl)cc1: 0.000
ClCCSSCOc1ccccc1: 0.404
COc1ccc(CSSCCl)cc1: 0.422
COCSSCc1ccc(Cl)cc1: 0.489
C[S@](=O)CSCc1ccc(Cl)cc1: 0.761

**C9H16OS (±0.009 eV)**

CCO[C@]12C[C@H](C)CS[C@H]1C2: 0.000
CCO[C@]12C[C@@H](C)CS[C@H]1C2: 0.059